Relaxed molecules: calculated positions (Å); atoms in the order of the SMILES, hydrogens last

29
C13H14N2
C 3.347 -0.540 3.206
C 2.668 0.813 3.001
C 1.387 0.645 2.243
N 0.282 0.415 2.965
C -0.835 0.210 2.269
C -0.873 0.225 0.883
C 0.325 0.476 0.227
C 0.448 0.554 -1.276
C -0.757 0.066 -2.027
C -1.743 0.955 -2.453
C -2.883 0.493 -3.104
C -3.049 -0.868 -3.339
C -2.068 -1.761 -2.921
C -0.933 -1.296 -2.269
N 1.457 0.684 0.910
H 2.681 -1.223 3.732
H 4.258 -0.432 3.792
H 3.608 -0.984 2.246
H 3.322 1.479 2.443
H 2.440 1.264 3.966
H -1.733 0.026 2.846
H -1.790 0.052 0.342
H 1.335 -0.015 -1.556
H 0.659 1.594 -1.531
H -1.618 2.014 -2.273
H -3.639 1.195 -3.429
H -3.932 -1.227 -3.846
H -2.187 -2.821 -3.105
H -0.173 -1.995 -1.943

SMILES: CCc1nccc(Cc2ccccc2)n1

---

21
C7H11NO2
C 1.721 1.991 -1.360
C 1.877 0.594 -0.834
O 2.954 0.067 -0.663
C 0.600 -0.158 -0.490
C 0.647 -1.578 -1.032
O -0.345 -2.164 -1.389
C 0.480 -0.259 1.012
C -0.666 -0.135 1.688
C -2.023 0.119 1.086
N -2.742 -1.085 0.668
H 1.082 2.568 -0.691
H 2.693 2.465 -1.459
H 1.224 1.957 -2.330
H -0.278 0.325 -0.913
H 1.642 -2.049 -1.052
H 1.399 -0.501 1.534
H -0.627 -0.279 2.762
H -2.644 0.648 1.809
H -1.939 0.771 0.217
H -2.861 -1.709 1.456
H -2.191 -1.587 -0.019

SMILES: CC(=O)[C@@H](C=O)/C=C\CN

---

20
C9H7NO3
O 0.884 -3.077 3.703
C 0.577 -2.851 2.605
C 0.239 -2.591 1.362
C 1.112 -1.771 0.447
C 0.455 -0.501 -0.044
C -0.292 0.301 0.819
C -0.862 1.485 0.376
C -0.680 1.853 -0.949
N -1.285 3.100 -1.429
O -1.133 3.386 -2.608
O -1.903 3.778 -0.622
C 0.051 1.079 -1.835
C 0.617 -0.101 -1.370
H -0.703 -2.995 1.021
H 1.406 -2.371 -0.415
H 2.035 -1.511 0.969
H -0.433 -0.009 1.845
H -1.440 2.118 1.030
H 0.164 1.400 -2.859
H 1.189 -0.719 -2.048

SMILES: O=C=CCc1ccc([N+](=O)[O-])cc1

---

29
C13H14ClF
C 1.516 -0.493 -2.904
C 0.664 0.513 -2.712
C 0.655 1.356 -1.483
Cl 1.084 3.048 -1.950
C -0.691 1.388 -0.780
C -1.101 0.019 -0.233
C -2.460 0.035 0.418
C -3.244 1.099 0.587
C -0.071 -0.530 0.736
C 0.635 -1.695 0.446
C 1.592 -2.196 1.324
C 1.830 -1.508 2.497
F 2.752 -1.979 3.353
C 1.147 -0.349 2.825
C 0.193 0.130 1.938
H 2.266 -0.738 -2.163
H 1.486 -1.090 -3.803
H -0.079 0.759 -3.463
H 1.441 1.037 -0.802
H -0.641 2.115 0.033
H -1.446 1.743 -1.484
H -1.149 -0.683 -1.072
H -2.795 -0.928 0.789
H -4.202 1.004 1.076
H -2.963 2.085 0.246
H 0.441 -2.218 -0.481
H 2.143 -3.099 1.111
H 1.359 0.153 3.758
H -0.362 1.025 2.188

SMILES: C=C[C@@H](Cl)C[C@H](C=C)c1ccc(F)cc1